**Enthalpies of isomers, calculated (gas phase, 298.15 K)**

C13H15BO2 (±0.3 kcal/mol)

isomer: relative enthalpy (kcal/mol)
- Cc1ccc([C@H]2C=C[C@H](B(O)O)C=C2)cc1: 0.6
- Cc1ccc([C@H]2C=C[C@@H](B(O)O)C=C2)cc1: 0.0

C8H13NO (±0.2 kcal/mol)

- C=C[C@@H](CC)N/C=C\C=O: 0.0
- C=C[C@@H](CC)N/C=C/C=O: 3.8

C4H10N2OSi (±0.18 kcal/mol)

- CC(=O)N[N@@]1C[C@H]1[SiH3]: 0.4
- CC(=O)N[N@@]1C[C@@H]1[SiH3]: 0.0

C12H13NO3 (±0.7 kcal/mol)

- Cc1ccc(CC(=O)C(=O)CC(N)=O)cc1: 6.0
- COc1ccc(CC(=C=O)NC(C)=O)cc1: 39.2
- CO[C@@H]1C(=O)NC(=O)[C@H]1c1ccc(C)cc1: 4.7
- CC(=O)Nc1cccc(/C=C/CC(=O)O)c1: 0.0